Conformers, computed (isolated molecules, atoms numbered as in the SMILES, hydrogens last, from a machine-learned potential, ±0.1 kcal/mol):

**COC(=O)/N=C\C=C\c1cccs1**

conformer: shape | relative energy (kcal/mol)
1: C1-O2-C3-O4 0°; O2-C3-N5-C6 -109°; N5-C6-C7-C8 178°; C7-C8-C9-C10 -180° | 0.00
2: C1-O2-C3-O4 -1°; O2-C3-N5-C6 105°; N5-C6-C7-C8 -178°; C7-C8-C9-C10 -179° | 0.01
3: C1-O2-C3-O4 0°; O2-C3-N5-C6 113°; N5-C6-C7-C8 -179°; C7-C8-C9-C10 1° | 0.95
4: C1-O2-C3-O4 0°; O2-C3-N5-C6 -89°; N5-C6-C7-C8 -32°; C7-C8-C9-C10 176° | 3.00

**CC(=O)Nc1ccccc1NC[C@@H]1CN[C@@H](C(N)=O)NC1**

1: C1-C2-N4-C5 -173°; C2-N4-C5-C6 17°; C9-C10-N11-C12 -1°; C10-N11-C12-C13 -179°; N11-C12-C13-C14 -63°; C12 on C13 equatorial; C17 on C16 equatorial | 0.00
2: C1-C2-N4-C5 172°; C2-N4-C5-C6 -130°; C9-C10-N11-C12 8°; C10-N11-C12-C13 178°; N11-C12-C13-C14 -176°; C12 on C13 equatorial; C17 on C16 equatorial; hydrogen bond N11-H···O3 1.88 Å | 0.80
3: C1-C2-N4-C5 179°; C2-N4-C5-C6 -8°; C9-C10-N11-C12 69°; C10-N11-C12-C13 80°; N11-C12-C13-C14 -79°; C12 on C13 equatorial; C17 on C16 equatorial | 1.02
4: C1-C2-N4-C5 178°; C2-N4-C5-C6 7°; C9-C10-N11-C12 -57°; C10-N11-C12-C13 -88°; N11-C12-C13-C14 64°; C12 on C13 equatorial; C17 on C16 equatorial | 1.30
5: C1-C2-N4-C5 173°; C2-N4-C5-C6 -15°; C9-C10-N11-C12 111°; C10-N11-C12-C13 -62°; N11-C12-C13-C14 76°; C12 on C13 equatorial; C17 on C16 equatorial | 2.09

**CCO[C@H](C(=O)OC)N(C)c1cc(N)cnc1[C@H](O)c1ccoc1**

1: C1-C2-O3-C4 180°; C2-O3-C4-C5 -76°; O3-C4-C5-O6 -7°; C4-C5-O7-C8 177°; O3-C4-N9-C10 -55° | 0.00
2: C1-C2-O3-C4 -174°; C2-O3-C4-C5 -71°; O3-C4-C5-O6 -14°; C4-C5-O7-C8 178°; O3-C4-N9-C10 79°; hydrogen bond O19-H···N16 1.94 Å | 1.27
3: C1-C2-O3-C4 -175°; C2-O3-C4-C5 -70°; O3-C4-C5-O6 -16°; C4-C5-O7-C8 177°; O3-C4-N9-C10 77°; hydrogen bond O19-H···N16 2.11 Å | 2.21
4: C1-C2-O3-C4 -67°; C2-O3-C4-C5 -64°; O3-C4-C5-O6 -46°; C4-C5-O7-C8 173°; O3-C4-N9-C10 55° | 2.38

**CCO[C@H](C(=O)OC)N(C)c1cc(N)cnc1[C@@H](O)c1ccoc1**

1: C1-C2-O3-C4 -177°; C2-O3-C4-C5 -75°; O3-C4-C5-O6 -9°; C4-C5-O7-C8 177°; O3-C4-N9-C10 -60°; hydrogen bond O19-H···N16 2.06 Å | 0.00
2: C1-C2-O3-C4 -78°; C2-O3-C4-C5 -105°; O3-C4-C5-O6 -104°; C4-C5-O7-C8 -178°; O3-C4-N9-C10 47°; hydrogen bond O19-H···N16 2.16 Å | 3.60
3: C1-C2-O3-C4 156°; C2-O3-C4-C5 67°; O3-C4-C5-O6 99°; C4-C5-O7-C8 176°; O3-C4-N9-C10 -175°; hydrogen bond O19-H···N16 1.97 Å | 4.16
4: C1-C2-O3-C4 -173°; C2-O3-C4-C5 -69°; O3-C4-C5-O6 -22°; C4-C5-O7-C8 177°; O3-C4-N9-C10 82°; hydrogen bond O19-H···N16 2.02 Å | 4.45
5: C1-C2-O3-C4 -175°; C2-O3-C4-C5 -154°; O3-C4-C5-O6 -101°; C4-C5-O7-C8 -178°; O3-C4-N9-C10 57° | 5.59